Conformers of COCC(=O)C(=O)NC(C)=O (computed, gas phase, atoms numbered as in the SMILES, hydrogens last, ±0.4 kJ/mol)

| conformer | shape | energy above the lowest (kJ/mol) |
| --- | --- | --- |
| 1 | C1-O2-C3-C4 -76°; O2-C3-C4-O5 3°; C3-C4-C6-O7 0°; C4-C6-N8-C9 -180°; C6-N8-C9-C10 0° | 0.00 |
| 2 | C1-O2-C3-C4 -180°; O2-C3-C4-O5 0°; C3-C4-C6-O7 0°; C4-C6-N8-C9 180°; C6-N8-C9-C10 0° | 2.88 |
| 3 | C1-O2-C3-C4 -129°; O2-C3-C4-O5 -115°; C3-C4-C6-O7 17°; C4-C6-N8-C9 -179°; C6-N8-C9-C10 -3° | 7.61 |
| 4 | C1-O2-C3-C4 78°; O2-C3-C4-O5 -97°; C3-C4-C6-O7 14°; C4-C6-N8-C9 -180°; C6-N8-C9-C10 0° | 8.84 |